Calculated conformers (isolated molecules, atoms numbered as in the SMILES, hydrogens last, machine-learned potential, ±0.1 kcal/mol)

CS[C@@H]1C[C@@H](S(C)(=O)=O)CCC1=O

conformer  shape                                 relative energy (kcal/mol)
1          C1-S2-C3-C4 -172°; C4-C5-S6-C7 -67°   0.00
2          C1-S2-C3-C4 -170°; C4-C5-S6-C7 -58°   2.17
3          C1-S2-C3-C4 -170°; C4-C5-S6-C7 -167°  2.20
4          C1-S2-C3-C4 -74°; C4-C5-S6-C7 -173°   2.21
5          C1-S2-C3-C4 -83°; C4-C5-S6-C7 -67°    2.61

CS[C@@H]1C[C@H](S(C)(=O)=O)CCC1=O

conformer  shape                                relative energy (kcal/mol)
1          C1-S2-C3-C4 -172°; C4-C5-S6-C7 62°   0.00
2          C1-S2-C3-C4 64°; C4-C5-S6-C7 63°     0.08
3          C1-S2-C3-C4 -172°; C4-C5-S6-C7 -61°  0.14
4          C1-S2-C3-C4 62°; C4-C5-S6-C7 175°    0.49
5          C1-S2-C3-C4 -171°; C4-C5-S6-C7 175°  0.50

F[C@@H](Cl)Cc1ccc(Cl)cc1

conformer  shape                              relative energy (kcal/mol)
1          F1-C2-C4-C5 64°; C2-C4-C5-C6 96°   0.00
2          F1-C2-C4-C5 172°; C2-C4-C5-C6 95°  0.04

CN1C[C@@](/N=C\c2ccc(O)[nH]2)(NN)[C@@H](S)c2nscc21

conformer  shape                                                                                              relative energy (kcal/mol)
1          C3-C4-N5-C6 173°; N5-C6-C7-C8 172°; C9-C10-O11-H30 0°; C3-C4-N13-N14 -74°; C4-N13-N14-H33 -87°     0.00
2          C3-C4-N5-C6 66°; N5-C6-C7-C8 -170°; C9-C10-O11-H30 -2°; C3-C4-N13-N14 177°; C4-N13-N14-H33 50°     0.61
3          C3-C4-N5-C6 71°; N5-C6-C7-C8 -171°; C9-C10-O11-H30 -2°; C3-C4-N13-N14 178°; C4-N13-N14-H33 143°    1.93
4          C3-C4-N5-C6 150°; N5-C6-C7-C8 180°; C9-C10-O11-H30 -156°; C3-C4-N13-N14 -56°; C4-N13-N14-H33 -70°  2.18
5          C3-C4-N5-C6 60°; N5-C6-C7-C8 -163°; C9-C10-O11-H30 -5°; C3-C4-N13-N14 48°; C4-N13-N14-H33 -77°     4.31

CN1C[C@@](/N=C\c2ccc(O)[nH]2)(NN)[C@H](S)c2nscc21

conformer  shape                                                                                              relative energy (kcal/mol)
1          C3-C4-N5-C6 69°; N5-C6-C7-C8 -172°; C9-C10-O11-H30 -4°; C3-C4-N13-N14 -175°; C4-N13-N14-H33 -39°   0.00
2          C3-C4-N5-C6 172°; N5-C6-C7-C8 172°; C9-C10-O11-H30 1°; C3-C4-N13-N14 -64°; C4-N13-N14-H33 40°      0.03
3          C3-C4-N5-C6 71°; N5-C6-C7-C8 -173°; C9-C10-O11-H30 -3°; C3-C4-N13-N14 -175°; C4-N13-N14-H33 79°    0.07
4          C3-C4-N5-C6 62°; N5-C6-C7-C8 -166°; C9-C10-O11-H30 -1°; C3-C4-N13-N14 71°; C4-N13-N14-H33 -153°    1.21
5          C3-C4-N5-C6 71°; N5-C6-C7-C8 -174°; C9-C10-O11-H30 -175°; C3-C4-N13-N14 -174°; C4-N13-N14-H33 76°  1.65

CP(C)[C@@H](O)/C=C/C(=O)C1CCC1

conformer  shape                                                                                           relative energy (kcal/mol)
1          C1-P2-C4-O5 -80°; P2-C4-O5-H21 -45°; P2-C4-C6-C7 -111°; C6-C7-C8-O9 -4°; C7-C8-C10-C11 176°     0.00
2          C1-P2-C4-O5 -82°; P2-C4-O5-H21 -44°; P2-C4-C6-C7 96°; C6-C7-C8-O9 -179°; C7-C8-C10-C11 -74°     0.14
3          C1-P2-C4-O5 -78°; P2-C4-O5-H21 -46°; P2-C4-C6-C7 -109°; C6-C7-C8-O9 -1°; C7-C8-C10-C11 78°      0.23
4          C1-P2-C4-O5 180°; P2-C4-O5-H21 -47°; P2-C4-C6-C7 -109°; C6-C7-C8-O9 -178°; C7-C8-C10-C11 -178°  0.25
5          C1-P2-C4-O5 66°; P2-C4-O5-H21 177°; P2-C4-C6-C7 111°; C6-C7-C8-O9 179°; C7-C8-C10-C11 75°       0.84